## Conformers of CC(=O)NCC(=O)NCC=O (computed, isolated molecules, atoms numbered as in the SMILES, hydrogens last, ±0.004 eV)

{"conformer": "1", "shape": "C1-C2-N4-C5 180°; C2-N4-C5-C6 -180°; N4-C5-C6-O7 -1°; C5-C6-N8-C9 179°; C6-N8-C9-C10 -180°", "delta_e_ev": 0.000}
{"conformer": "2", "shape": "C1-C2-N4-C5 178°; C2-N4-C5-C6 81°; N4-C5-C6-O7 113°; C5-C6-N8-C9 176°; C6-N8-C9-C10 65°; hydrogen bond N8-H···O3 1.98 Å", "delta_e_ev": 0.026}
{"conformer": "3", "shape": "C1-C2-N4-C5 178°; C2-N4-C5-C6 82°; N4-C5-C6-O7 110°; C5-C6-N8-C9 176°; C6-N8-C9-C10 -78°; hydrogen bond N8-H···O3 1.99 Å", "delta_e_ev": 0.027}
{"conformer": "4", "shape": "C1-C2-N4-C5 179°; C2-N4-C5-C6 92°; N4-C5-C6-O7 176°; C5-C6-N8-C9 -174°; C6-N8-C9-C10 176°", "delta_e_ev": 0.051}
{"conformer": "5", "shape": "C1-C2-N4-C5 -167°; C2-N4-C5-C6 91°; N4-C5-C6-O7 23°; C5-C6-N8-C9 -180°; C6-N8-C9-C10 -175°", "delta_e_ev": 0.055}